Computed positions (Å), relaxed molecules. Atoms in the order of the SMILES, hydrogens last

## C=C(C)/C=C/C=C\c1ccc(C(F)(F)F)cc1

{"atoms": ["C", "C", "C", "C", "C", "C", "C", "C", "C", "C", "C", "C", "F", "F", "F", "C", "C", "H", "H", "H", "H", "H", "H", "H", "H", "H", "H", "H", "H", "H"],
 "positions": [[2.41, -0.999, 4.44], [1.882, -0.831, 3.216], [2.24, -1.738, 2.077], [0.939, 0.252, 2.98], [0.361, 0.527, 1.794], [-0.545, 1.642, 1.612], [-1.205, 1.973, 0.485], [-1.215, 1.227, -0.781], [-1.18, 1.931, -1.989], [-1.181, 1.267, -3.208], [-1.236, -0.121, -3.232], [-1.201, -0.87, -4.529], [-1.405, -0.074, -5.582], [-0.018, -1.475, -4.717], [-2.131, -1.834, -4.572], [-1.302, -0.839, -2.042], [-1.296, -0.169, -0.829], [2.147, -0.339, 5.256], [3.113, -1.794, 4.645], [1.352, -2.223, 1.67], [2.706, -1.18, 1.263], [2.933, -2.51, 2.403], [0.696, 0.875, 3.836], [0.602, -0.079, 0.931], [-0.66, 2.299, 2.468], [-1.767, 2.899, 0.486], [-1.141, 3.012, -1.971], [-1.144, 1.822, -4.133], [-1.372, -1.918, -2.067], [-1.386, -0.731, 0.091]]}

## c1coc(N2C[C@H]2[C@H]2CO2)c1

{"atoms": ["C", "C", "O", "C", "N", "C", "C", "C", "C", "O", "C", "H", "H", "H", "H", "H", "H", "H", "H", "H"],
 "positions": [[-2.578, -0.958, -1.974], [-2.51, -1.617, -0.795], [-1.634, -0.996, 0.051], [-1.142, 0.074, -0.621], [-0.28, 0.883, 0.109], [0.802, 1.515, -0.642], [1.094, 0.389, 0.276], [1.683, 0.623, 1.616], [2.106, -0.493, 2.456], [3.067, 0.293, 1.741], [-1.676, 0.154, -1.867], [-3.188, -1.225, -2.818], [-2.987, -2.497, -0.41], [1.031, 2.526, -0.339], [0.852, 1.311, -1.703], [1.328, -0.565, -0.181], [1.389, 1.552, 2.09], [1.982, -1.504, 2.087], [2.128, -0.375, 3.531], [-1.469, 0.911, -2.603]]}

## Nc1ccc(/C(O)=C/C(=O)CO)cc1

{"atoms": ["N", "C", "C", "C", "C", "C", "O", "C", "C", "O", "C", "O", "C", "C", "H", "H", "H", "H", "H", "H", "H", "H", "H", "H", "H"],
 "positions": [[-1.704, -4.01, 2.135], [-1.093, -2.877, 1.619], [0.3, -2.764, 1.601], [0.908, -1.655, 1.039], [0.147, -0.63, 0.468], [0.819, 0.525, -0.131], [2.106, 0.626, 0.173], [0.21, 1.439, -0.951], [0.944, 2.543, -1.488], [2.15, 2.74, -1.263], [0.223, 3.528, -2.381], [1.082, 4.536, -2.828], [-1.246, -0.748, 0.491], [-1.859, -1.85, 1.057], [-2.658, -3.888, 2.431], [-1.158, -4.527, 2.802], [0.905, -3.553, 2.027], [1.984, -1.575, 1.034], [2.443, 1.431, -0.295], [-0.827, 1.324, -1.219], [-0.201, 2.977, -3.227], [-0.613, 3.953, -1.817], [1.94, 4.336, -2.43], [-1.864, 0.04, 0.084], [-2.938, -1.92, 1.069]]}

## N=C(CN)CCl

{"atoms": ["N", "C", "C", "N", "C", "Cl", "H", "H", "H", "H", "H", "H", "H"],
 "positions": [[1.423, 0.336, -0.538], [0.359, -0.178, -0.083], [-0.862, 0.686, 0.162], [-0.729, 2.087, -0.168], [0.14, -1.633, 0.265], [1.568, -2.652, 0.007], [2.145, -0.378, -0.643], [-1.14, 0.592, 1.215], [-1.698, 0.264, -0.402], [-0.45, 2.17, -1.137], [0.05, 2.472, 0.353], [-0.664, -2.042, -0.343], [-0.142, -1.727, 1.312]]}

## COc1ccc([C@H](O)CCO)cc1

{"atoms": ["C", "O", "C", "C", "C", "C", "C", "O", "C", "C", "O", "C", "C", "H", "H", "H", "H", "H", "H", "H", "H", "H", "H", "H", "H", "H", "H"],
 "positions": [[-0.391, 4.644, 1.154], [0.682, 3.743, 0.968], [0.361, 2.448, 0.714], [1.444, 1.576, 0.554], [1.223, 0.238, 0.296], [-0.079, -0.268, 0.191], [-0.312, -1.727, -0.095], [0.393, -2.556, 0.84], [0.149, -2.141, -1.483], [-0.101, -3.612, -1.784], [0.794, -4.479, -1.115], [-1.141, 0.607, 0.357], [-0.938, 1.964, 0.615], [0.058, 5.609, 1.358], [-1.014, 4.346, 1.998], [-1.008, 4.713, 0.256], [2.444, 1.975, 0.638], [2.065, -0.432, 0.183], [-1.386, -1.93, -0.014], [0.174, -2.259, 1.727], [-0.39, -1.527, -2.208], [1.213, -1.926, -1.593], [0.037, -3.798, -2.849], [-1.141, -3.861, -1.539], [0.81, -4.196, -0.196], [-2.156, 0.233, 0.288], [-1.79, 2.613, 0.74]]}

## CC(=O)C[C@H](Cl)Cc1cccs1

{"atoms": ["C", "C", "O", "C", "C", "Cl", "C", "C", "C", "C", "C", "S", "H", "H", "H", "H", "H", "H", "H", "H", "H", "H", "H"],
 "positions": [[0.043, -2.511, 1.204], [1.014, -1.607, 0.496], [1.605, -1.951, -0.506], [1.215, -0.239, 1.113], [1.891, 0.743, 0.176], [2.145, 2.281, 1.075], [1.112, 1.013, -1.113], [-0.365, 1.154, -0.93], [-1.319, 0.241, -1.293], [-2.64, 0.644, -0.952], [-2.663, 1.86, -0.333], [-1.09, 2.512, -0.159], [-0.964, -2.112, 1.075], [0.096, -3.513, 0.79], [0.249, -2.531, 2.275], [0.253, 0.154, 1.447], [1.823, -0.372, 2.011], [2.886, 0.395, -0.084], [1.281, 0.159, -1.77], [1.54, 1.892, -1.595], [-1.072, -0.683, -1.797], [-3.525, 0.064, -1.161], [-3.518, 2.405, 0.03]]}

## N#CCC/C(O)=C/F

{"atoms": ["N", "C", "C", "C", "C", "O", "C", "F", "H", "H", "H", "H", "H", "H"],
 "positions": [[2.49, 0.263, 1.576], [1.353, 0.465, 1.538], [-0.092, 0.679, 1.473], [-0.771, -0.332, 0.539], [-0.355, -0.149, -0.876], [-0.708, 1.062, -1.391], [0.317, -1.06, -1.573], [0.657, -0.784, -2.853], [-0.499, 0.595, 2.48], [-0.278, 1.693, 1.121], [-1.849, -0.189, 0.612], [-0.543, -1.348, 0.856], [-0.363, 1.124, -2.288], [0.642, -2.02, -1.215]]}

## Clc1ccc(/C=C\[C@H]2C[C@H]2Br)cc1

{"atoms": ["Cl", "C", "C", "C", "C", "C", "C", "C", "C", "C", "Br", "C", "C", "H", "H", "H", "H", "H", "H", "H", "H", "H", "H"],
 "positions": [[-2.704, -2.935, -3.143], [-2.114, -1.685, -2.1], [-1.348, -2.022, -0.994], [-0.869, -1.013, -0.167], [-1.141, 0.332, -0.436], [-0.645, 1.415, 0.426], [0.561, 1.482, 1.008], [1.659, 0.515, 0.818], [3.049, 0.873, 1.297], [2.285, -0.201, 1.988], [1.619, 0.086, 3.753], [-1.942, 0.636, -1.54], [-2.425, -0.36, -2.378], [-1.138, -3.059, -0.78], [-0.299, -1.277, 0.713], [-1.326, 2.243, 0.583], [0.772, 2.333, 1.644], [1.596, -0.084, -0.08], [3.147, 1.814, 1.819], [3.898, 0.583, 0.698], [2.582, -1.23, 1.857], [-2.182, 1.67, -1.752], [-3.035, -0.118, -3.235]]}